Bond strengths of CSCC(=O)NCCO, computed (isolated molecules, 298.15 K, ±2 kJ/mol):

bond: radicals formed, bond dissociation enthalpy (kJ/mol)
- C-S: C[S] + [CH2]C(=O)NCCO, 297
- C-S: [CH3] (methyl radical) + O=C(C[S])NCCO, 312
- C-C: [CH2]NC(=O)CSC + [CH2]O, 343
- C-C: [CH2]SC + O=[C]NCCO, 345
- C-H: CS[CH]C(=O)NCCO + [H] (hydrogen atom), 373
- C-H: CSCC(=O)NC[CH]O + [H] (hydrogen atom), 388
- C-H: CSCC(=O)N[CH]CO + [H] (hydrogen atom), 393
- C-H: [CH2]SCC(=O)NCCO + [H] (hydrogen atom), 397
- C-O: [CH2]CNC(=O)CSC + [OH] (hydroxyl radical), 405
- C-N: CSC[C]=O + [NH]CCO, 413
- C-N: CSCC([NH])=O + [CH2]CO, 417
- O-H: CSCC(=O)NCC[O] + [H] (hydrogen atom), 445
- N-H: CSCC(=O)[N]CCO + [H] (hydrogen atom), 456